Bond dissociation enthalpy by substituent, calculated (isolated molecules, 298.15 K, ±0.5 kcal/mol)

substituent: molecule; product; bond dissociation enthalpy (kcal/mol)
- mercapto: CC(C)c1ccc(S)[nH]1; CC(C)C1=CC=C(S)[N]1 + [H]; 84.8
- cyclopropyl: CC(C)c1ccc(C2CC2)[nH]1; CC(C)C1=CC=C(C2CC2)[N]1 + [H]; 85.1
- chloro: CC(C)c1ccc(Cl)[nH]1; CC(C)C1=CC=C(Cl)[N]1 + [H]; 86.3
- tert-butyl: CC(C)c1ccc(C(C)(C)C)[nH]1; CC(C)C1=CC=C(C(C)(C)C)[N]1 + [H]; 88.2
- ethynyl: C#Cc1ccc(C(C)C)[nH]1; C#CC1=CC=C(C(C)C)[N]1 + [H]; 89.7
- cyano: CC(C)c1ccc(C#N)[nH]1; CC(C)C1=CC=C(C#N)[N]1 + [H]; 93.0
- acetyl: CC(=O)c1ccc(C(C)C)[nH]1; CC(=O)C1=CC=C(C(C)C)[N]1 + [H]; 95.3
- formyl: CC(C)c1ccc(C=O)[nH]1; CC(C)C1=CC=C(C=O)[N]1 + [H]; 95.9

- oxiranyl: C1=CCN(C2CO2)C=C1; [C]1=CC=CCN1C1CO1 + [H]; 107.3
- methoxymethyl: COCN1C=CC=CC1; COCN1[C]=CC=CC1 + [H]; 108.4
- phenyl: C1=CCN(c2ccccc2)C=C1; [C]1=CC=CCN1c1ccccc1 + [H]; 109.0
- methylsulfinyl: CS(=O)N1C=CC=CC1; CS(=O)N1[C]=CC=CC1 + [H]; 109.2
- 4-(trifluoromethyl)phenyl: FC(F)(F)c1ccc(N2C=CC=CC2)cc1; FC(F)(F)c1ccc(N2[C]=CC=CC2)cc1 + [H]; 109.4
- hydroxy: ON1C=CC=CC1; ON1[C]=CC=CC1 + [H]; 110.4
- methylsulfonyl: CS(=O)(=O)N1C=CC=CC1; CS(=O)(=O)N1[C]=CC=CC1 + [H]; 111.3
- carboxy: O=C(O)N1C=CC=CC1; O=C(O)N1[C]=CC=CC1 + [H]; 111.9

- hydroxy: CC(=O)NC1CC(=O)N(O)C1; CC(=O)NC1[CH]C(=O)N(O)C1 + [H]; 95.7
- mercapto: CC(=O)NC1CC(=O)N(S)C1; CC(=O)NC1[CH]C(=O)N(S)C1 + [H]; 95.9
- fluoro: CC(=O)NC1CC(=O)N(F)C1; CC(=O)NC1[CH]C(=O)N(F)C1 + [H]; 96.0
- formyl: CC(=O)NC1CC(=O)N(C=O)C1; CC(=O)NC1[CH]C(=O)N(C=O)C1 + [H]; 96.0
- methoxycarbonyl: COC(=O)N1CC(NC(C)=O)CC1=O; COC(=O)N1CC(NC(C)=O)[CH]C1=O + [H]; 96.3
- acetamido: CC(=O)NC1CC(=O)N(NC(C)=O)C1; CC(=O)NC1[CH]C(=O)N(NC(C)=O)C1 + [H]; 96.6
- trifluoromethyl: CC(=O)NC1CC(=O)N(C(F)(F)F)C1; CC(=O)NC1[CH]C(=O)N(C(F)(F)F)C1 + [H]; 96.7
- methyl: CC(=O)NC1CC(=O)N(C)C1; CC(=O)NC1[CH]C(=O)N(C)C1 + [H]; 96.7